## Enthalpies of homolysis of CSC=CN(C)C, calculated (isolated molecules, 298.15 K, ±0.019 eV)

bond: radicals formed; enthalpy of homolysis (eV)
C-S: [CH3] (methyl radical) + CN(C)C=C[S]; 2.525
C-S: C[S] + [CH]=CN(C)C; 3.728
C-N: [CH]=CSC + C[N]C; 4.163
C-N: C[N]C=CSC + [CH3] (methyl radical); 2.742
C-H: [CH2]SC=CN(C)C + [H] (hydrogen atom); 4.055
C-H: CS[C]=CN(C)C + [H] (hydrogen atom); 4.429
C-H: CSC=[C]N(C)C + [H] (hydrogen atom); 4.663
C-H: [CH2]N(C)C=CSC + [H] (hydrogen atom); 3.944